**Conformers, calculated (isolated molecules, atoms numbered as in the SMILES, hydrogens last, ±0.4 kJ/mol)**

OCc1cccc(/C=C/CCl)c1:

conformer: shape | energy above the lowest (kJ/mol)
- 1: H13-O1-C2-C3 58°; O1-C2-C3-C4 -136°; C6-C7-C8-C9 -6°; C8-C9-C10-Cl11 -117° | 0.0
- 2: H13-O1-C2-C3 -57°; O1-C2-C3-C4 135°; C6-C7-C8-C9 -2°; C8-C9-C10-Cl11 -117° | 0.1
- 3: H13-O1-C2-C3 -177°; O1-C2-C3-C4 -171°; C6-C7-C8-C9 179°; C8-C9-C10-Cl11 -117° | 2.9
- 4: H13-O1-C2-C3 -177°; O1-C2-C3-C4 -167°; C6-C7-C8-C9 -13°; C8-C9-C10-Cl11 -116° | 3.6
- 5: H13-O1-C2-C3 178°; O1-C2-C3-C4 -7°; C6-C7-C8-C9 2°; C8-C9-C10-Cl11 -116° | 3.9

OCc1cccc(/C=C\CCl)c1:

- 1: H13-O1-C2-C3 57°; O1-C2-C3-C4 49°; C6-C7-C8-C9 142°; C8-C9-C10-Cl11 104° | 0.0
- 2: H13-O1-C2-C3 56°; O1-C2-C3-C4 -138°; C6-C7-C8-C9 -39°; C8-C9-C10-Cl11 104° | 0.7
- 3: H13-O1-C2-C3 55°; O1-C2-C3-C4 66°; C6-C7-C8-C9 -141°; C8-C9-C10-Cl11 -104° | 1.1
- 4: H13-O1-C2-C3 178°; O1-C2-C3-C4 -11°; C6-C7-C8-C9 -141°; C8-C9-C10-Cl11 -104° | 3.3
- 5: H13-O1-C2-C3 177°; O1-C2-C3-C4 -24°; C6-C7-C8-C9 140°; C8-C9-C10-Cl11 104° | 3.4

Oc1cccc(/C=C/CC(F)(F)F)c1:

- 1: H15-O1-C2-C3 179°; C5-C6-C7-C8 167°; C7-C8-C9-C10 -119°; C8-C9-C10-F11 -58° | 0.0
- 2: H15-O1-C2-C3 0°; C5-C6-C7-C8 -176°; C7-C8-C9-C10 118°; C8-C9-C10-F11 178° | 0.2
- 3: H15-O1-C2-C3 0°; C5-C6-C7-C8 -10°; C7-C8-C9-C10 -117°; C8-C9-C10-F11 -58° | 0.3
- 4: H15-O1-C2-C3 0°; C5-C6-C7-C8 165°; C7-C8-C9-C10 0°; C8-C9-C10-F11 -60° | 7.4
- 5: H15-O1-C2-C3 -180°; C5-C6-C7-C8 16°; C7-C8-C9-C10 -1°; C8-C9-C10-F11 61° | 7.7

Oc1cccc(/C=C/CC2CC2)c1:

- 1: H14-O1-C2-C3 179°; C5-C6-C7-C8 -172°; C7-C8-C9-C10 -122°; C8-C9-C10-C11 -153° | 0.0
- 2: H14-O1-C2-C3 -179°; C5-C6-C7-C8 -168°; C7-C8-C9-C10 122°; C8-C9-C10-C11 152° | 0.0
- 3: H14-O1-C2-C3 -1°; C5-C6-C7-C8 -167°; C7-C8-C9-C10 122°; C8-C9-C10-C11 83° | 0.2
- 4: H14-O1-C2-C3 -1°; C5-C6-C7-C8 7°; C7-C8-C9-C10 121°; C8-C9-C10-C11 153° | 0.3
- 5: H14-O1-C2-C3 179°; C5-C6-C7-C8 11°; C7-C8-C9-C10 -120°; C8-C9-C10-C11 -83° | 0.6

Oc1cccc(/C=C\CC2CC2)c1:

- 1: H14-O1-C2-C3 179°; C5-C6-C7-C8 -141°; C7-C8-C9-C10 -110°; C8-C9-C10-C11 -84° | 0.0
- 2: H14-O1-C2-C3 -180°; C5-C6-C7-C8 43°; C7-C8-C9-C10 -111°; C8-C9-C10-C11 -83° | 0.1
- 3: H14-O1-C2-C3 0°; C5-C6-C7-C8 42°; C7-C8-C9-C10 -111°; C8-C9-C10-C11 -83° | 0.3
- 4: H14-O1-C2-C3 -180°; C5-C6-C7-C8 142°; C7-C8-C9-C10 -136°; C8-C9-C10-C11 153° | 0.4
- 5: H14-O1-C2-C3 0°; C5-C6-C7-C8 -40°; C7-C8-C9-C10 -133°; C8-C9-C10-C11 152° | 0.6

Oc1cccc(/C=C/CCc2ccccc2)c1:

- 1: H18-O1-C2-C3 -180°; C5-C6-C7-C8 165°; C7-C8-C9-C10 -115°; C8-C9-C10-C11 -57°; C9-C10-C11-C12 102° | 0.0
- 2: H18-O1-C2-C3 -180°; C5-C6-C7-C8 -155°; C7-C8-C9-C10 -99°; C8-C9-C10-C11 67°; C9-C10-C11-C12 -92° | 1.0
- 3: H18-O1-C2-C3 180°; C5-C6-C7-C8 17°; C7-C8-C9-C10 115°; C8-C9-C10-C11 59°; C9-C10-C11-C12 -100° | 1.2
- 4: H18-O1-C2-C3 -179°; C5-C6-C7-C8 -156°; C7-C8-C9-C10 -96°; C8-C9-C10-C11 68°; C9-C10-C11-C12 -99° | 1.3
- 5: H18-O1-C2-C3 179°; C5-C6-C7-C8 178°; C7-C8-C9-C10 -117°; C8-C9-C10-C11 -179°; C9-C10-C11-C12 -95° | 2.2